Relaxed molecules, calculated positions (pm). Atoms in the order of the SMILES, hydrogens last

## NCN[C@@H](S)C(=O)O

{"atoms": ["N", "C", "N", "C", "S", "C", "O", "O", "H", "H", "H", "H", "H", "H", "H", "H"],
 "positions": [[-155.9, 191.4, 147.9], [-137.7, 94.8, 42.8], [-7.5, 28.4, 47.8], [10.0, -77.7, -46.0], [-9.2, -37.4, -226.3], [149.1, -134.2, -30.4], [247.3, -66.4, -15.1], [151.1, -267.9, -37.6], [-130.8, 151.4, 237.2], [-97.5, 272.6, 133.1], [-213.3, 16.8, 52.6], [-154.5, 144.6, -53.0], [68.7, 94.7, 39.3], [-64.0, -155.7, -29.2], [100.6, 39.1, -231.9], [243.8, -294.4, -31.1]]}

Double bond: C6=O7

## C=C(C)C(O)(O)CN

{"atoms": ["C", "C", "C", "C", "O", "O", "C", "N", "H", "H", "H", "H", "H", "H", "H", "H", "H", "H", "H"],
 "positions": [[-106.9, -42.5, 194.7], [-16.7, 17.3, 116.7], [43.4, 150.6, 149.8], [27.1, -46.5, -13.5], [164.6, -25.3, -28.0], [-2.4, -184.7, -18.9], [-47.3, 12.6, -133.4], [19.2, -34.4, -254.5], [-148.8, -138.5, 168.5], [-140.2, 4.4, 286.2], [151.1, 141.6, 162.4], [-0.3, 190.4, 241.0], [27.2, 222.4, 69.3], [180.5, -35.3, -123.1], [55.5, -227.5, 44.8], [-152.5, -15.6, -125.5], [-39.7, 121.1, -129.4], [-5.7, -130.7, -272.3], [-7.9, 20.3, -334.8]]}

Double bond: C1=C2